## Conformers of COCCC(=N)OCO, calculated (gas phase, atoms numbered as in the SMILES, hydrogens last, ±0.1 kcal/mol)

conformer,shape,relative energy (kcal/mol)
1,C1-O2-C3-C4 179°; O2-C3-C4-C5 67°; C3-C4-C5-N6 -23°; C4-C5-O7-C8 174°; C5-O7-C8-O9 68°; hydrogen bond N6-H···O2 2.17 Å; hydrogen bond O9-H···N6 2.10 Å,0.00
2,C1-O2-C3-C4 180°; O2-C3-C4-C5 -68°; C3-C4-C5-N6 26°; C4-C5-O7-C8 179°; C5-O7-C8-O9 66°; hydrogen bond N6-H···O2 2.17 Å; hydrogen bond O9-H···N6 2.11 Å,0.28
3,C1-O2-C3-C4 178°; O2-C3-C4-C5 -62°; C3-C4-C5-N6 123°; C4-C5-O7-C8 176°; C5-O7-C8-O9 68°; hydrogen bond O9-H···N6 2.11 Å,0.49
4,C1-O2-C3-C4 -72°; O2-C3-C4-C5 -61°; C3-C4-C5-N6 18°; C4-C5-O7-C8 -174°; C5-O7-C8-O9 -68°; hydrogen bond N6-H···O2 2.17 Å; hydrogen bond O9-H···N6 2.11 Å,1.08
5,C1-O2-C3-C4 180°; O2-C3-C4-C5 179°; C3-C4-C5-N6 112°; C4-C5-O7-C8 -178°; C5-O7-C8-O9 -67°; hydrogen bond O9-H···N6 2.13 Å,1.18